Reaction enthalpies from bond strengths (computed, gas phase, 298.15 K, bond dissociation enthalpies in kcal/mol, ±0.6 kcal/mol)

CC(C)c1nc2ccc(CN)cc2[nH]1 + ClCl → CC(C)c1nc2ccc(C(N)Cl)cc2[nH]1 + Cl
Broken: C-H in CC(C)c1nc2ccc(CN)cc2[nH]1 80.6, Cl-Cl in ClCl 57.8
Formed: C-Cl in CC(C)c1nc2ccc(C(N)Cl)cc2[nH]1 69.6, H-Cl in Cl 103.0
ΔH = 138.4 - 172.6 = -34.2 kcal/mol